## Computed conformers (gas phase, atoms numbered as in the SMILES, hydrogens last, ±0.4 kJ/mol)

### C=C[C@@H](CC(=O)O)N/C=C\Cl

conformer: shape, relative energy (kJ/mol)
1: C1-C2-C3-C4 -119°; C2-C3-C4-C5 64°; C3-C4-C5-O6 31°; C4-C5-O7-H18 -177°; C2-C3-N8-C9 72°; hydrogen bond N8-H···O6 2.16 Å, 0.0
2: C1-C2-C3-C4 115°; C2-C3-C4-C5 63°; C3-C4-C5-O6 12°; C4-C5-O7-H18 -178°; C2-C3-N8-C9 71°; hydrogen bond N8-H···O6 2.24 Å, 0.3
3: C1-C2-C3-C4 114°; C2-C3-C4-C5 -176°; C3-C4-C5-O6 -6°; C4-C5-O7-H18 179°; C2-C3-N8-C9 54°; hydrogen bond N8-H···O6 2.21 Å, 0.5
4: C1-C2-C3-C4 -118°; C2-C3-C4-C5 -66°; C3-C4-C5-O6 -13°; C4-C5-O7-H18 178°; C2-C3-N8-C9 73°, 0.8
5: C1-C2-C3-C4 11°; C2-C3-C4-C5 63°; C3-C4-C5-O6 24°; C4-C5-O7-H18 -177°; C2-C3-N8-C9 157°; hydrogen bond N8-H···O6 2.25 Å, 5.3

### C=C[C@@H](CC(=O)O)N/C=C/OC(F)(F)F

1: C1-C2-C3-C4 103°; C2-C3-C4-C5 -177°; C3-C4-C5-O6 -59°; C4-C5-O7-H22 -180°; C2-C3-N8-C9 74°; hydrogen bond N8-H···O6 2.08 Å, 0.0
2: C1-C2-C3-C4 10°; C2-C3-C4-C5 62°; C3-C4-C5-O6 31°; C4-C5-O7-H22 -177°; C2-C3-N8-C9 163°; hydrogen bond N8-H···O6 2.25 Å, 6.2
3: C1-C2-C3-C4 106°; C2-C3-C4-C5 -75°; C3-C4-C5-O6 -34°; C4-C5-O7-H22 178°; C2-C3-N8-C9 169°, 7.0
4: C1-C2-C3-C4 -133°; C2-C3-C4-C5 -169°; C3-C4-C5-O6 73°; C4-C5-O7-H22 174°; C2-C3-N8-C9 157°, 7.5
5: C1-C2-C3-C4 115°; C2-C3-C4-C5 -176°; C3-C4-C5-O6 -10°; C4-C5-O7-H22 179°; C2-C3-N8-C9 59°; hydrogen bond N8-H···O6 2.16 Å, 8.9